Geometry (calculated, gas phase, Å, at the energy minimum)

CS(=O)(=O)c1ccncc1-c1ccccc1, C12H11NO2S

27
C12H11NO2S
C 0.935 -1.150 2.000
S 2.117 -0.749 0.754
O 3.113 -1.779 0.755
O 2.511 0.619 0.918
C 1.221 -0.906 -0.783
C 1.781 -1.759 -1.726
C 1.138 -1.919 -2.946
N -0.007 -1.307 -3.254
C -0.531 -0.500 -2.335
C 0.027 -0.238 -1.077
C -0.710 0.674 -0.169
C -2.017 0.341 0.200
C -2.750 1.177 1.033
C -2.188 2.362 1.495
C -0.895 2.708 1.117
C -0.156 1.871 0.289
H 0.134 -0.417 1.999
H 1.491 -1.110 2.935
H 0.566 -2.155 1.820
H 2.693 -2.289 -1.497
H 1.554 -2.571 -3.702
H -1.458 -0.007 -2.602
H -2.449 -0.584 -0.158
H -3.756 0.904 1.318
H -2.756 3.015 2.143
H -0.457 3.632 1.467
H 0.851 2.137 0.007

Rotational constants (GHz): 0.710, 0.443, 0.314

CS(=O)(=O)c1ccncc1C#N, C7H6N2O2S

18
C7H6N2O2S
C -0.944 0.107 2.296
S 0.592 0.558 1.561
O 1.596 -0.365 1.986
O 0.771 1.969 1.724
C 0.327 0.286 -0.183
C 0.389 1.373 -1.036
C 0.248 1.151 -2.404
N 0.048 -0.053 -2.941
C -0.017 -1.092 -2.113
C 0.120 -0.986 -0.727
C 0.011 -2.171 0.070
N -0.132 -3.141 0.686
H -1.727 0.745 1.896
H -0.813 0.287 3.361
H -1.140 -0.946 2.115
H 0.553 2.362 -0.635
H 0.298 1.980 -3.096
H -0.181 -2.064 -2.559

Rotational constants (GHz): 1.246, 0.818, 0.554

CS(=O)(=O)c1ccncc1C1CC1, C9H11NO2S

24
C9H11NO2S
C -0.368 -1.558 -2.042
S 0.015 0.159 -2.174
O 1.439 0.299 -2.248
O -0.813 0.710 -3.206
C -0.552 0.835 -0.627
C -1.685 1.633 -0.681
C -2.152 2.200 0.499
N -1.554 2.022 1.675
C -0.462 1.255 1.701
C 0.101 0.612 0.595
C 1.315 -0.236 0.727
C 1.816 -0.702 2.063
C 1.180 -1.690 1.133
H -1.443 -1.671 -1.937
H 0.166 -1.979 -1.195
H -0.025 -2.004 -2.973
H -2.177 1.808 -1.625
H -3.033 2.826 0.496
H 0.011 1.155 2.668
H 2.071 -0.042 -0.018
H 1.266 -0.440 2.952
H 2.886 -0.742 2.191
H 1.809 -2.413 0.636
H 0.189 -2.036 1.392

Rotational constants (GHz): 0.928, 0.732, 0.465

CS(=O)(=O)c1ccncc1CN, C7H10N2O2S

22
C7H10N2O2S
C -0.542 -2.253 -0.983
S -1.601 -1.049 -0.256
O -2.729 -0.867 -1.122
O -1.807 -1.388 1.121
C -0.643 0.456 -0.337
C -0.954 1.329 -1.370
C -0.251 2.524 -1.470
N 0.708 2.880 -0.617
C 0.981 2.030 0.374
C 0.354 0.801 0.584
C 0.801 -0.042 1.748
N 1.617 -1.166 1.274
H -0.351 -1.965 -2.013
H -1.096 -3.189 -0.945
H 0.370 -2.299 -0.394
H -1.741 1.081 -2.067
H -0.472 3.223 -2.265
H 1.755 2.344 1.065
H -0.064 -0.451 2.261
H 1.335 0.611 2.444
H 1.826 -1.785 2.046
H 2.504 -0.825 0.924

Rotational constants (GHz): 1.188, 0.790, 0.552

CS(=O)(=O)c1ccncc1CO, C7H9NO3S

21
C7H9NO3S
C -2.193 0.078 -1.222
S -0.509 0.366 -1.660
O 0.006 -0.822 -2.287
O -0.436 1.616 -2.353
C 0.288 0.577 -0.084
C 0.394 1.883 0.378
C 0.991 2.103 1.613
N 1.462 1.121 2.380
C 1.354 -0.122 1.910
C 0.787 -0.479 0.685
C 0.808 -1.936 0.286
O -0.453 -2.454 -0.092
H -2.245 -0.793 -0.575
H -2.578 0.967 -0.730
H -2.717 -0.094 -2.161
H 0.032 2.703 -0.224
H 1.093 3.108 2.000
H 1.745 -0.904 2.550
H 1.146 -2.511 1.146
H 1.534 -2.076 -0.517
H -0.510 -2.332 -1.045

Rotational constants (GHz): 1.236, 0.797, 0.555

CS(=O)(=O)c1ccncc1Cl, C6H6ClNO2S

17
C6H6ClNO2S
C 0.246 -2.500 0.037
S -0.484 -1.280 1.079
O -1.903 -1.462 1.039
O 0.209 -1.261 2.329
C -0.153 0.253 0.229
C -1.244 0.964 -0.258
C -1.022 2.182 -0.886
N 0.193 2.709 -1.059
C 1.234 2.024 -0.595
C 1.116 0.799 0.058
Cl 2.556 0.031 0.607
H -0.238 -2.466 -0.935
H 0.051 -3.451 0.528
H 1.314 -2.320 -0.035
H -2.238 0.563 -0.132
H -1.852 2.759 -1.269
H 2.216 2.455 -0.737

Rotational constants (GHz): 1.243, 0.810, 0.551